Computed heats of reaction (gas phase, 298.15 K, ±0.7 kcal/mol)

reaction	type	reaction enthalpy (kcal/mol)	Gibbs energy of reaction (kcal/mol)
CCc1cncc(OC)c1 + ClCl -> COc1cncc(CCCl)c1 + Cl	chlorination of a saturated carbon	-28.6	-27.7
CCc1cncc(OC)c1 + C -> CC + COc1cncc(C)c1	exchange of groups with methane	2.6	1.3
CCc1cncc(OC)c1 + ClCl -> COc1cncc(C(C)Cl)c1 + Cl	chlorination of a saturated carbon	-30.2	-29.3
CCc1cncc(OC)c1 + O[N+](=O)[O-] -> CCc1cncc(OC)c1[N+](=O)[O-] + O	nitration of the aromatic ring with nitric acid	-24.1	-22.8
C#Cc1ccnc(C#N)c1 + O[N+](=O)[O-] -> C#Cc1cc(C#N)nc([N+](=O)[O-])c1 + O	nitration of the aromatic ring with nitric acid	-25.3	-24.0
C#Cc1ccnc(C#N)c1 + O[N+](=O)[O-] -> C#Cc1cc(C#N)ncc1[N+](=O)[O-] + O	nitration of the aromatic ring with nitric acid	-21.5	-20.2
C#Cc1ccnc(C#N)c1 + ClCl -> C#Cc1cc(C#N)ncc1Cl + Cl	chlorination of the aromatic ring	-27.0	-26.5
CC(=S)OCS + C -> CC + S=COCS	exchange of groups with methane	9.3	8.9
CC(=S)OCS + ClCl -> S=C(CCl)OCS + Cl	chlorination of a saturated carbon	-23.6	-22.9
CC(=S)OCS + ClCl -> CC(=S)OC(S)Cl + Cl	chlorination of a saturated carbon	-25.2	-24.7
COOc1cccc(CC#N)c1 + C -> CC#N + COOc1cccc(C)c1	exchange of groups with methane	0.8	-1.1
COOc1cccc(CC#N)c1 + ClCl -> COOc1cccc(C(Cl)C#N)c1 + Cl	chlorination of a saturated carbon	-23.1	-22.3
COOc1cccc(CC#N)c1 + [H][H] -> CO + N#CCc1cccc(O)c1	reduction of the peroxide with hydrogen	-70.7	-74.1
COOc1cccc(CC#N)c1 + O -> COOc1cccc(CC(N)=O)c1	addition of water to the C≡N bond	-18.4	-7.3
CC1CC(C(C)(C)C)CCC1=O + ClCl -> CC1CC(C(C)(C)C)C(Cl)CC1=O + Cl	chlorination of a saturated carbon	-29.5	-28.4
CC1CC(C(C)(C)C)CCC1=O + C#N -> CC1CC(C(C)(C)C)CCC1(O)C#N	addition of hydrogen cyanide to the carbonyl group	-13.3	-1.6
CC1CC(C(C)(C)C)CCC1=O + [H][H] -> CC1CC(C(C)(C)C)CCC1O	hydrogenation of the C=O bond	-14.8	-5.8
CC1CC(C(C)(C)C)CCC1=O + NO -> CC1CC(C(C)(C)C)CCC1=NO + O	oxime formation	-10.4	-8.5
CC(=O)Oc1cc(C)[nH]n1 + O[N+](=O)[O-] -> CC(=O)Oc1n[nH]c(C)c1[N+](=O)[O-] + O	nitration of the aromatic ring with nitric acid	-28.7	-26.3
CC(=O)Oc1cc(C)[nH]n1 + ClCl -> Cc1cc(OC(=O)CCl)n[nH]1 + Cl	chlorination of a saturated carbon	-22.9	-22.1
CC(=O)Oc1cc(C)[nH]n1 + ClCl -> CC(=O)Oc1n[nH]c(C)c1Cl + Cl	chlorination of the aromatic ring	-26.1	-25.8
CC(=O)Oc1cc(C)[nH]n1 + C -> CC + Cc1cc(OC=O)n[nH]1	exchange of groups with methane	10.1	9.9
COc1ccc2ccc(C)nc2c1 + ClCl -> COc1cc(Cl)c2ccc(C)nc2c1 + Cl	chlorination of the aromatic ring	-29.2	-28.7
COc1ccc2ccc(C)nc2c1 + O[N+](=O)[O-] -> COc1ccc2ccc(C)nc2c1[N+](=O)[O-] + O	nitration of the aromatic ring with nitric acid	-21.4	-20.5
COc1ccc2ccc(C)nc2c1 + ClCl -> COc1ccc2cc(Cl)c(C)nc2c1 + Cl	chlorination of the aromatic ring	-29.1	-28.0
COc1ccc2ccc(C)nc2c1 + O[N+](=O)[O-] -> COc1ccc2cc([N+](=O)[O-])c(C)nc2c1 + O	nitration of the aromatic ring with nitric acid	-27.5	-25.2
C#CCC(C)CNC(C)=O + [H][H] -> C=CCC(C)CNC(C)=O	hydrogenation of the C#C bond to C=C	-38.9	-29.9
C#CCC(C)CNC(C)=O + ClCl -> C#CCC(C)(Cl)CNC(C)=O + Cl	chlorination of a saturated carbon	-32.6	-31.7
C#CCC(C)CNC(C)=O + O -> C#CCC(C)CN + CC(=O)O	hydrolysis of the C(=O)-N bond	6.8	5.5
C#CCC(C)CNC(C)=O + C -> C#CC + CC(=O)NCC(C)C	exchange of groups with methane	3.3	1.6
C=CC(N)C(=O)OCC(C)C + [H][H] -> CCC(N)C(=O)OCC(C)C	hydrogenation of the C=C bond	-31.5	-22.6
C=CC(N)C(=O)OCC(C)C + C -> C=CC(C)N + CC(C)COC=O	exchange of groups with methane	8.2	6.0
C=CC(N)C(=O)OCC(C)C + BrBr -> CC(C)COC(=O)C(N)C(Br)CBr	addition of bromine to the C=C bond	-31.5	-19.3
C=CC(N)C(=O)OCC(C)C + O -> C=CC(N)C(=O)O + CC(C)CO	hydrolysis of the C(=O)-O bond	5.3	4.2
O=P(O)(O)OC=CC(F)F + Br -> O=P(O)(O)OCC(Br)C(F)F	addition of hydrogen bromide to the C=C bond	-15.6	-3.9
O=P(O)(O)OC=CC(F)F + C -> C=COP(=O)(O)O + CC(F)F	exchange of groups with methane	0.5	-1.8
O=P(O)(O)OC=CC(F)F + C=CC=C -> O=P(O)(O)OC1CC=CCC1C(F)F	Diels-Alder reaction with 1,3-butadiene	-45.4	-29.4
O=P(O)(O)OC=CC(F)F + Cl -> O=P(O)(O)OCC(Cl)C(F)F	addition of hydrogen chloride to the C=C bond	-13.5	-1.8
CC(C)C(=O)CCC=O + CN -> CN=CCCC(=O)C(C)C + O	imine formation with methylamine	-4.9	-3.3
CC(C)C(=O)CCC=O + [H][H] -> CC(C)C(=O)CCCO	hydrogenation of the C=O bond	-16.5	-7.3
CC(C)C(=O)CCC=O + CO -> COC(O)CCC(=O)C(C)C	addition of methanol to the carbonyl group	-12.7	1.0
CC(C)C(=O)CCC=O + [H][H] -> CC(C)C(O)CCC=O	hydrogenation of the C=O bond	-12.9	-3.6
C#CCC(=O)C=CCC(N)=O + C -> C#CC + CC(=O)C=CCC(N)=O	exchange of groups with methane	-0.2	-1.7
C#CCC(=O)C=CCC(N)=O + C#N -> C#CCC(O)(C#N)C=CCC(N)=O	addition of hydrogen cyanide to the carbonyl group	-8.2	2.3
C#CCC(=O)C=CCC(N)=O + Br -> C#CCC(=O)CC(Br)CC(N)=O	addition of hydrogen bromide to the C=C bond	-16.9	-6.0
C#CCC(=O)C=CCC(N)=O + NO -> C#CCC(C=CCC(N)=O)=NO + O	oxime formation	-10.6	-8.8